Relaxed molecules: calculated positions (Å); atoms in the order of the SMILES, hydrogens last

CS/C(C)=C/Br

atom x y z
C1 1.316 1.005 -1.309
S2 -0.339 0.322 -1.531
C3 -0.611 -0.430 0.046
C4 -0.400 0.394 1.274
C5 -1.073 -1.683 0.010
Br6 -1.629 -2.642 1.537
H7 1.578 1.467 -2.259
H8 1.332 1.765 -0.534
H9 2.033 0.219 -1.084
H10 -0.888 1.361 1.163
H11 0.663 0.574 1.438
H12 -0.795 -0.110 2.153
H13 -1.186 -2.242 -0.904

Bonds of each atom but hydrogen, with their lengths:
C1: S2 1.804, H7 1.088, H8 1.086, H9 1.087
S2: C1 1.804, C3 1.768
C3: S2 1.768, C4 1.494, C5 1.336
C4: C3 1.494, H10 1.089, H11 1.091, H12 1.088
C5: C3 1.336, Br6 1.887, H13 1.077
Br6: C5 1.887

Double bond: C3=C5

Angles: C1–S2–C3 101°, S2–C3–C4 118°, S2–C3–C5 115°, C4–C3–C5 126°, C3–C5–Br6 124°

COC(=O)[C@H](O)C(=O)CSC

atom x y z
C1 1.564 -0.027 -2.248
O2 0.969 0.675 -1.147
C3 1.467 0.357 0.040
O4 2.393 -0.393 0.228
C5 0.780 1.080 1.188
O6 1.258 0.569 2.398
C7 -0.746 0.966 1.096
O8 -1.386 1.816 0.523
C9 -1.381 -0.267 1.677
S10 -1.059 -1.643 0.544
C11 -2.004 -1.078 -0.882
H12 1.420 -1.097 -2.120
H13 2.626 0.193 -2.304
H14 1.049 0.333 -3.131
H15 1.003 2.146 1.087
H16 1.985 -0.027 2.166
H17 -2.450 -0.111 1.795
H18 -0.917 -0.540 2.622
H19 -3.057 -0.979 -0.629
H20 -1.622 -0.130 -1.255
H21 -1.889 -1.843 -1.647

Bonds of each atom but hydrogen, with their lengths:
C1: O2 1.435, H12 1.087, H13 1.086, H14 1.084
O2: C1 1.435, C3 1.326
C3: O2 1.326, O4 1.206, C5 1.521
O4: C3 1.206
C5: C3 1.521, O6 1.398, C7 1.533, H15 1.094
O6: C5 1.398, H16 0.968
C7: C5 1.533, O8 1.208, C9 1.504
O8: C7 1.208
C9: C7 1.504, S10 1.811, H17 1.087, H18 1.088
S10: C9 1.811, C11 1.802
C11: S10 1.802, H19 1.087, H20 1.088, H21 1.088

Double bonds: C3=O4, C7=O8

Angles: C1–O2–C3 114°, O2–C3–O4 125°, O2–C3–C5 113°, O4–C3–C5 122°, C3–C5–O6 109°, C3–C5–C7 112°, O6–C5–C7 111°, C5–C7–O8 120°, C5–C7–C9 117°, O8–C7–C9 122°, C7–C9–S10 108°, C9–S10–C11 99°